## Bonds broken and formed, computed (gas phase, 298.15 K, bond dissociation enthalpies in kcal/mol, machine-learned potential, ±0.6 kcal/mol)

CCc1cccc(OCC(=O)O)c1 + hydrogen fluoride (F) -> CCc1cccc(F)c1 + O=C(O)CO
Broken: C-O in CCc1cccc(OCC(=O)O)c1 101.5, F-H in hydrogen fluoride (F) 136.3
Formed: C-F in CCc1cccc(F)c1 126.6, O-H in O=C(O)CO 109.1
ΔH = 237.8 - 235.7 = 2.1 kcal/mol